Bond lengths and angles, computed (gas phase, atoms numbered as in the SMILES, hydrogens last):

**C=C[C@H](C=O)O/C=C\COC**

bond: length (Å)
C1=C2: 1.330
C2-C3: 1.503
C3-C4: 1.519
C4=O5: 1.203
C3-O6: 1.413
O6-C7: 1.367
C7=C8: 1.331
C8-C9: 1.497
C9-O10: 1.417
O10-C11: 1.409

angle: value (degrees)
C1-C2-C3: 123.8
C2-C3-C4: 108.7
C2-C3-O6: 113.4
C4-C3-O6: 106.3
C3-C4-O5: 122.7
C3-O6-C7: 114.7
O6-C7-C8: 122.2
C7-C8-C9: 125.0
C8-C9-O10: 112.3
C9-O10-C11: 112.1

**C=C[C@H](C=O)O/C=C\NC(C)=O**

bond: length (Å)
C1=C2: 1.329
C2-C3: 1.504
C3-C4: 1.522
C4=O5: 1.204
C3-O6: 1.402
O6-C7: 1.382
C7=C8: 1.333
C8-N9: 1.385
N9-C10: 1.369
C10-C11: 1.507
C10=O12: 1.216

angle: value (degrees)
C1-C2-C3: 123.6
C2-C3-C4: 108.2
C2-C3-O6: 111.0
C4-C3-O6: 111.1
C3-C4-O5: 124.2
C3-O6-C7: 114.7
O6-C7-C8: 120.9
C7-C8-N9: 122.9
C8-N9-C10: 121.9
N9-C10-C11: 114.8
N9-C10-O12: 122.5
C11-C10-O12: 122.8

**C=C[C@H](C=O)O/C=C/P(C)C**

bond: length (Å)
C1=C2: 1.330
C2-C3: 1.499
C3-C4: 1.524
C4=O5: 1.203
C3-O6: 1.412
O6-C7: 1.357
C7=C8: 1.339
C8-P9: 1.808
P9-C10: 1.838
P9-C11: 1.838

angle: value (degrees)
C1-C2-C3: 124.4
C2-C3-C4: 107.6
C2-C3-O6: 109.3
C4-C3-O6: 110.0
C3-C4-O5: 123.2
C3-O6-C7: 116.1
O6-C7-C8: 128.2
C7-C8-P9: 118.7
C8-P9-C10: 99.5
C8-P9-C11: 99.5
C10-P9-C11: 98.4

**C=C[C@H](C=O)O/C=C/SC**

bond: length (Å)
C1=C2: 1.329
C2-C3: 1.503
C3-C4: 1.521
C4=O5: 1.203
C3-O6: 1.414
O6-C7: 1.358
C7=C8: 1.337
C8-S9: 1.752
S9-C10: 1.805

angle: value (degrees)
C1-C2-C3: 124.2
C2-C3-C4: 108.7
C2-C3-O6: 114.0
C4-C3-O6: 105.9
C3-C4-O5: 122.6
C3-O6-C7: 117.6
O6-C7-C8: 127.5
C7-C8-S9: 119.4
C8-S9-C10: 99.9